# Bond lengths and angles, computed (isolated molecules, atoms numbered as in the SMILES, hydrogens last)

## C1C[C@@H]2CCOC[C@H]2[C@@H](CC[C@H]2NCCO2)C1

bond	length (Å)
C1-C2	1.524
C2-C3	1.523
C3-C4	1.525
C4-C5	1.518
C5-O6	1.416
O6-C7	1.417
C7-C8	1.521
C8-C9	1.537
C9-C10	1.540
C10-C11	1.523
C11-C12	1.516
C12-N13	1.455
N13-C14	1.466
C14-C15	1.521
C15-O16	1.421
C9-C17	1.532
C17-C1	1.525
C8-C3	1.532
O16-C12	1.439

angle	value (degrees)
C2-C1-C17	110.5
C1-C2-C3	111.4
C2-C3-C4	112.5
C2-C3-C8	111.0
C4-C3-C8	109.3
C3-C4-C5	110.7
C4-C5-O6	111.5
C5-O6-C7	111.1
O6-C7-C8	111.6
C7-C8-C9	113.9
C7-C8-C3	109.5
C9-C8-C3	112.5
C8-C9-C10	114.2
C8-C9-C17	108.6

## C1C[C@@H]2CCOC[C@@H]2CN1

bond	length (Å)
C1-C2	1.520
C2-C3	1.530
C3-C4	1.529
C4-C5	1.520
C5-O6	1.416
O6-C7	1.418
C7-C8	1.523
C8-C9	1.523
C9-N10	1.458
N10-C1	1.457
C8-C3	1.536

angle	value (degrees)
C2-C1-N10	108.9
C1-C2-C3	110.8
C2-C3-C4	112.6
C2-C3-C8	111.4
C4-C3-C8	109.6
C3-C4-C5	111.6
C4-C5-O6	111.3
C5-O6-C7	110.8
O6-C7-C8	111.3
C7-C8-C9	112.0
C7-C8-C3	110.7
C9-C8-C3	110.8
C8-C9-N10	110.3
C9-N10-C1	110.8

## C1C[C@@H]2CCOC[C@@H]2N1

bond	length (Å)
C1-C2	1.551
C2-C3	1.527
C3-C4	1.529
C4-C5	1.517
C5-O6	1.418
O6-C7	1.416
C7-C8	1.514
C8-N9	1.464
N9-C1	1.475
C8-C3	1.536

angle	value (degrees)
C2-C1-N9	107.3
C1-C2-C3	104.0
C2-C3-C4	111.9
C2-C3-C8	101.5
C4-C3-C8	110.2
C3-C4-C5	111.2
C4-C5-O6	110.8
C5-O6-C7	110.7
O6-C7-C8	112.0
C7-C8-N9	111.8
C7-C8-C3	113.4
N9-C8-C3	105.2
C8-N9-C1	106.6

## C1C[C@@H]2CCOCC[C@@H]2C1

bond	length (Å)
C1-C2	1.524
C2-C3	1.537
C3-C4	1.523
C4-C5	1.523
C5-O6	1.413
O6-C7	1.413
C7-C8	1.523
C8-C9	1.523
C9-C10	1.537
C10-C1	1.524
C9-C3	1.562

angle	value (degrees)
C2-C1-C10	101.9
C1-C2-C3	104.6
C2-C3-C4	112.0
C2-C3-C9	105.2
C4-C3-C9	116.9
C3-C4-C5	115.3
C4-C5-O6	114.2
C5-O6-C7	114.7
O6-C7-C8	114.3
C7-C8-C9	115.3
C8-C9-C10	112.1
C8-C9-C3	116.9
C10-C9-C3	105.2
C9-C10-C1	104.6

## C1C[C@@H]2CCOCC[C@H]2C1

bond	length (Å)
C1-C2	1.541
C2-C3	1.529
C3-C4	1.522
C4-C5	1.529
C5-O6	1.415
O6-C7	1.417
C7-C8	1.519
C8-C9	1.519
C9-C10	1.530
C10-C1	1.546
C9-C3	1.534

angle	value (degrees)
C2-C1-C10	105.5
C1-C2-C3	105.4
C2-C3-C4	113.5
C2-C3-C9	101.9
C4-C3-C9	113.4
C3-C4-C5	114.1
C4-C5-O6	115.0
C5-O6-C7	115.5
O6-C7-C8	110.7
C7-C8-C9	114.0
C8-C9-C10	114.1
C8-C9-C3	116.2
C10-C9-C3	103.2
C9-C10-C1	105.5

## C1C[C@@H]2CCOCC[C@@H]2CCN1

bond	length (Å)
C1-C2	1.527
C2-C3	1.534
C3-C4	1.527
C4-C5	1.519
C5-O6	1.417
O6-C7	1.414
C7-C8	1.527
C8-C9	1.534
C9-C10	1.527
C10-C11	1.524
C11-N12	1.459
N12-C1	1.459
C9-C3	1.541

angle	value (degrees)
C2-C1-N12	114.0
C1-C2-C3	117.3
C2-C3-C4	111.9
C2-C3-C9	111.5
C4-C3-C9	115.9
C3-C4-C5	114.8
C4-C5-O6	111.1
C5-O6-C7	115.8
O6-C7-C8	115.8
C7-C8-C9	116.3
C8-C9-C10	111.8
C8-C9-C3	111.2
C10-C9-C3	116.3
C9-C10-C11	114.9